# Computed reaction thermochemistry (isolated molecules, 298.15 K, from a machine-learned potential, ±3 kJ/mol)

reaction	type	heat of reaction (kJ/mol)
COC(=O)COC(=O)C[N+](=O)[O-] + O = CO + O=C(O)COC(=O)C[N+](=O)[O-]	hydrolysis of the C(=O)-O bond	23
COC(=O)COc1ccccc1 + ClCl = COC(=O)COc1cccc(Cl)c1 + Cl	chlorination of the aromatic ring	-123
COC(=O)CS + O = CO + O=C(O)CS	hydrolysis of the C(=O)-O bond	22